## Calculated bond strengths (gas phase, 298.15 K, from a machine-learned potential, ±0.5 kcal/mol)

### CC(=O)NC(Cl)NC(=O)c1ccccc1

| bond | radicals formed | bond dissociation enthalpy (kcal/mol) |
| --- | --- | --- |
| C-C | [CH3] + O=[C]NC(Cl)NC(=O)c1ccccc1 | 90.5 |
| C-N | C[C]=O + [NH]C(Cl)NC(=O)c1ccccc1 | 95.9 |
| C-N | CC([NH])=O + O=C(N[CH]Cl)c1ccccc1 | 92.9 |
| C-Cl | CC(=O)N[CH]NC(=O)c1ccccc1 + [Cl] | 73.7 |
| C-N | CC(=O)N[CH]Cl + [NH]C(=O)c1ccccc1 | 91.9 |
| C-N | CC(=O)NC([NH])Cl + O=[C]c1ccccc1 | 95.9 |
| C-C | CC(=O)NC(Cl)N[C]=O + [c]1ccccc1 | 103.3 |
| C-H | [CH2]C(=O)NC(Cl)NC(=O)c1ccccc1 + [H] | 98.4 |
| N-H | CC(=O)[N]C(Cl)NC(=O)c1ccccc1 + [H] | 109.3 |
| C-H | CC(=O)N[C](Cl)NC(=O)c1ccccc1 + [H] | 94.7 |
| N-H | CC(=O)NC(Cl)[N]C(=O)c1ccccc1 + [H] | 109.5 |
| C-H | CC(=O)NC(Cl)NC(=O)c1[c]cccc1 + [H] | 111.5 |
| C-H | CC(=O)NC(Cl)NC(=O)c1c[c]ccc1 + [H] | 113.0 |
| C-H | CC(=O)NC(Cl)NC(=O)c1cc[c]cc1 + [H] | 112.9 |

### C=CC=C=CCC(=C)C

| bond | radicals formed | bond dissociation enthalpy (kcal/mol) |
| --- | --- | --- |
| C-C | [CH]=C + [CH]=C=CCC(=C)C | 93.8 |
| C-C | [CH]=C=CC=C + [CH2]C(=C)C | 59.9 |
| C-C | [CH2]C=C=CC=C + C=[C]C | 86.2 |
| C-C | C=[C]CC=C=CC=C + [CH3] | 99.8 |
| C-H | [CH]=CC=C=CCC(=C)C + [H] | 112.5 |
| C-H | C=[C]C=C=CCC(=C)C + [H] | 109.9 |
| C-H | C=C[C]=C=CCC(=C)C + [H] | 86.1 |
| C-H | C=CC=C=[C]CC(=C)C + [H] | 81.7 |
| C-H | C=CC=C=C[CH]C(=C)C + [H] | 80.0 |
| C-H | [CH]=C(C)CC=C=CC=C + [H] | 112.0 |
| C-H | [CH2]C(=C)CC=C=CC=C + [H] | 89.0 |

### NCOC(=O)C=COC(F)(F)F

| bond | radicals formed | bond dissociation enthalpy (kcal/mol) |
| --- | --- | --- |
| C-N | [NH2] + [CH2]OC(=O)C=COC(F)(F)F | 90.5 |
| C-O | [CH2]N + [O]C(=O)C=COC(F)(F)F | 88.8 |
| C-O | NC[O] + O=[C]C=COC(F)(F)F | 99.1 |
| C-C | NCO[C]=O + [CH]=COC(F)(F)F | 107.5 |
| C-O | [CH]=CC(=O)OCN + [O]C(F)(F)F | 111.0 |
| C-O | NCOC(=O)C=C[O] + F[C](F)F | 80.6 |
| C-F | NCOC(=O)C=CO[C](F)F + [F] | 127.8 |
| N-H | [NH]COC(=O)C=COC(F)(F)F + [H] | 104.1 |
| C-H | N[CH]OC(=O)C=COC(F)(F)F + [H] | 97.6 |
| C-H | NCOC(=O)[C]=COC(F)(F)F + [H] | 115.7 |
| C-H | NCOC(=O)C=[C]OC(F)(F)F + [H] | 114.4 |